Isomers of C13H25N3OSSi, computed (gas phase, 298.15 K, ±0.3 kcal/mol)

isomer                                               ΔH relative to the lowest isomer listed (kcal/mol)
CO[C@@H]1N[C@H]([C@@H](C)n2cnc([Si](C)(C)C)c2)CCS1   0.4
CO[C@@H]1N[C@@H]([C@H](C)n2cnc([Si](C)(C)C)c2)CCS1   0.3
CO[C@@H]1N[C@H]([C@H](C)n2cnc([Si](C)(C)C)c2)CCS1    0.1
CO[C@@H]1N[C@@H]([C@@H](C)n2cnc([Si](C)(C)C)c2)CCS1  0.0